Reaction energies (calculated, isolated molecules, 298.15 K, machine-learned potential, ±4 kJ/mol):

reaction,heat of reaction (kJ/mol)
C#Cc1ncc(-c2ccccc2)cn1 + ClCl → C#Cc1ncc(-c2ccc(Cl)cc2)cn1 + Cl,-121
C#Cc1ncc(-c2ccccc2)cn1 + O[N+](=O)[O-] → C#Cc1ncc(-c2ccc([N+](=O)[O-])cc2)cn1 + O,-123
C#Cc1ncc(-c2ccccc2)cn1 + [H][H] → C=Cc1ncc(-c2ccccc2)cn1,-195
C#Cc1ncc(-c2ccccc2)cn1 + C → C#C + Cc1ncc(-c2ccccc2)cn1,8
C#Cc1ncc(-c2ccccc2)cn1 + ClCl → C#Cc1ncc(-c2ccccc2Cl)cn1 + Cl,-115
C#Cc1ncc(-c2ccccc2)cn1 + O[N+](=O)[O-] → C#Cc1ncc(-c2cccc([N+](=O)[O-])c2)cn1 + O,-123